Proton affinities, calculated (gas phase, 298.15 K, ±3 kJ/mol)

**O=C(c1ccc(C(=O)C(F)F)cc1)c1ccoc1**

ion formed	atom	proton affinity (kJ/mol)
O=C(c1ccc(C(=[OH+])c2ccoc2)cc1)C(F)F	O	863.3
O=C(c1ccc(C(=[OH+])C(F)F)cc1)c1ccoc1	O	794.2

**O=C(c1ccc2ccccc2c1)c1nsc2ccccc12**

ion formed	atom	proton affinity (kJ/mol)
O=C(c1ccc2ccccc2c1)c1[nH+]sc2ccccc12	N	905.8
[OH+]=C(c1ccc2ccccc2c1)c1nsc2ccccc12	O	891.6

**O=C(c1cccc(OC(F)(F)F)n1)C1CCCO1**

ion formed	atom	proton affinity (kJ/mol)
O=C(c1cccc(OC(F)(F)F)[nH+]1)C1CCCO1	N	917.3
[OH+]=C(c1cccc(OC(F)(F)F)n1)C1CCCO1	O	885.5
O=C(c1cccc([OH+]C(F)(F)F)n1)C1CCCO1	O	694.4

**O=C(c1cccc2ccccc12)N(c1cc[nH]c1)C(F)F**

ion formed	atom	proton affinity (kJ/mol)
[OH+]=C(c1cccc2ccccc12)N(c1cc[nH]c1)C(F)F	O	900.3

**O=C(c1cccc2ccccc12)n1cncn1**

ion formed	atom	proton affinity (kJ/mol)
O=C(c1cccc2ccccc12)n1c[nH+]cn1	N	905.3
O=C(c1cccc2ccccc12)n1cnc[nH+]1	N	881.0
[OH+]=C(c1cccc2ccccc12)n1cncn1	O	840.7

**O=C(c1ccccc1)C(CCO)c1noc(Br)n1**

ion formed	atom	proton affinity (kJ/mol)
O=C(c1ccccc1)C(CC[OH2+])c1noc(Br)n1	O	916.0
OCCC(C(=[OH+])c1ccccc1)c1noc(Br)n1	O	913.7
O=C(c1ccccc1)C(CCO)c1noc(Br)[nH+]1	N	912.4
O=C(c1ccccc1)C(CCO)c1nc(Br)o[nH+]1	N	893.5

**O=C(c1ccccc1)C(F)c1cn[nH]n1**

ion formed	atom	proton affinity (kJ/mol)
[OH+]=C(c1ccccc1)C(F)c1cn[nH]n1	O	869.0
O=C(c1ccccc1)C(F)c1cn[nH][nH+]1	N	865.4
O=C(c1ccccc1)C(F)c1c[nH+][nH]n1	N	842.1

**O=C(c1ccccc1)c1ccc(C(=O)O)c(Cl)c1**

ion formed	atom	proton affinity (kJ/mol)
O=C(O)c1ccc(C(=[OH+])c2ccccc2)cc1Cl	O	861.4
O=C(c1ccccc1)c1ccc(C(O)=[OH+])c(Cl)c1	O	846.1